# Bond dissociation enthalpies (computed, isolated molecules, 298.15 K, from a machine-learned potential, ±1.9 kJ/mol)

## CCC(CN)CCO

bond: radicals formed, bond dissociation enthalpy (kJ/mol)
C-C: CC[CH]CCO + [CH2]N, 346
C-C: [CH2]C (ethyl radical) + NC[CH]CCO, 358
C-N: [CH2]C(CC)CCO + [NH2] (amino radical), 369
C-C: [CH2]C(CC)CN + [CH2]O, 370
C-C: [CH3] (methyl radical) + [CH2]C(CN)CCO, 371
C-C: CC[CH]CN + [CH2]CO, 378
C-H: CCC([CH]N)CCO + [H] (hydrogen atom), 386
C-H: CCC(CN)C[CH]O + [H] (hydrogen atom), 387
C-H: CC[C](CN)CCO + [H] (hydrogen atom), 400
C-O: [CH2]CC(CC)CN + [OH] (hydroxyl radical), 406
C-H: C[CH]C(CN)CCO + [H] (hydrogen atom), 410
C-H: CCC([CH]CO)CN + [H] (hydrogen atom), 412
C-H: [CH2]CC(CN)CCO + [H] (hydrogen atom), 422
N-H: CCC(C[NH])CCO + [H] (hydrogen atom), 423
O-H: CCC(CN)CC[O] + [H] (hydrogen atom), 450

## CCC(O)CCF

C-C: [CH2]C (ethyl radical) + O[CH]CCF, 357
C-C: CC[CH]O + [CH2]CF, 369
C-C: [CH3] (methyl radical) + [CH2]C(O)CCF, 377
C-C: [CH2]C(O)CC + [CH2]F, 389
C-H: CC[C](O)CCF + [H] (hydrogen atom), 392
C-O: CC[CH]CCF + [OH] (hydroxyl radical), 403
C-H: C[CH]C(O)CCF + [H] (hydrogen atom), 415
C-H: CCC(O)C[CH]F + [H] (hydrogen atom), 418
C-H: [CH2]CC(O)CCF + [H] (hydrogen atom), 422
C-H: CCC(O)[CH]CF + [H] (hydrogen atom), 425
O-H: CCC([O])CCF + [H] (hydrogen atom), 443
C-F: [CH2]CC(O)CC + [F] (fluorine atom), 473

## CCCC(N)CCSC

C-S: CCCC(N)CC[S] + [CH3] (methyl radical), 305
C-S: [CH2]CC(N)CCC + C[S], 306
C-C: CCC[CH]N + [CH2]CSC, 342
C-C: [CH2]C(N)CCC + [CH2]SC, 343
C-C: [CH2]CC + CSCC[CH]N, 344
C-N: CCC[CH]CCSC + [NH2] (amino radical), 359
C-C: [CH2]C (ethyl radical) + [CH2]C(N)CCSC, 369
C-C: [CH3] (methyl radical) + [CH2]CC(N)CCSC, 372
C-H: CCC[C](N)CCSC + [H] (hydrogen atom), 379
C-H: CCCC(N)C[CH]SC + [H] (hydrogen atom), 387
C-H: [CH2]SCCC(N)CCC + [H] (hydrogen atom), 389
C-H: C[CH]CC(N)CCSC + [H] (hydrogen atom), 408
C-H: CCCC(N)[CH]CSC + [H] (hydrogen atom), 410
C-H: CC[CH]C(N)CCSC + [H] (hydrogen atom), 414
N-H: CCCC([NH])CCSC + [H] (hydrogen atom), 417
C-H: [CH2]CCC(N)CCSC + [H] (hydrogen atom), 425